Conformers of COc1cccc(NCC(N)=O)c1 (computed, gas phase, atoms numbered as in the SMILES, hydrogens last, machine-learned potential, ±0.4 kJ/mol):

conformer: shape | energy above the lowest (kJ/mol)
1: C1-O2-C3-C4 179°; C6-C7-N8-C9 -162°; C7-N8-C9-C10 -82°; N8-C9-C10-N11 -25°; C9-C10-N11-H23 12° | 0.00
2: C1-O2-C3-C4 0°; C6-C7-N8-C9 -161°; C7-N8-C9-C10 -86°; N8-C9-C10-N11 -18°; C9-C10-N11-H23 10° | 1.43
3: C1-O2-C3-C4 0°; C6-C7-N8-C9 21°; C7-N8-C9-C10 -84°; N8-C9-C10-N11 -20°; C9-C10-N11-H23 176° | 1.77
4: C1-O2-C3-C4 179°; C6-C7-N8-C9 20°; C7-N8-C9-C10 -84°; N8-C9-C10-N11 -21°; C9-C10-N11-H23 11° | 2.68
5: C1-O2-C3-C4 -180°; C6-C7-N8-C9 -20°; C7-N8-C9-C10 -160°; N8-C9-C10-N11 -164°; C9-C10-N11-H23 5° | 7.42